## Bond lengths and angles (calculated, gas phase, atoms numbered as in the SMILES, hydrogens last)

### NS(=O)(=O)c1ccc(C(F)(F)F)c2c1CCCCC2

{"bond": "N1-S2", "length_angstrom": 1.647}
{"bond": "S2=O3", "length_angstrom": 1.428}
{"bond": "S2=O4", "length_angstrom": 1.427}
{"bond": "S2-C5", "length_angstrom": 1.776}
{"bond": "C5:C6", "length_angstrom": 1.389}
{"bond": "C6:C7", "length_angstrom": 1.384}
{"bond": "C7:C8", "length_angstrom": 1.389}
{"bond": "C8-C9", "length_angstrom": 1.508}
{"bond": "C9-F10", "length_angstrom": 1.341}
{"bond": "C9-F11", "length_angstrom": 1.342}
{"bond": "C9-F12", "length_angstrom": 1.335}
{"bond": "C8:C13", "length_angstrom": 1.403}
{"bond": "C13:C14", "length_angstrom": 1.406}
{"bond": "C14-C15", "length_angstrom": 1.507}
{"bond": "C15-C16", "length_angstrom": 1.536}
{"bond": "C16-C17", "length_angstrom": 1.524}
{"bond": "C17-C18", "length_angstrom": 1.524}
{"bond": "C18-C19", "length_angstrom": 1.536}
{"bond": "C14:C5", "length_angstrom": 1.403}
{"bond": "C19-C13", "length_angstrom": 1.509}

{"angle": "N1-S2-O3", "value_degrees": 106.7}
{"angle": "N1-S2-O4", "value_degrees": 108.2}
{"angle": "N1-S2-C5", "value_degrees": 103.2}
{"angle": "O3-S2-O4", "value_degrees": 121.1}
{"angle": "O3-S2-C5", "value_degrees": 109.3}
{"angle": "O4-S2-C5", "value_degrees": 106.9}
{"angle": "S2-C5-C6", "value_degrees": 115.4}
{"angle": "S2-C5-C14", "value_degrees": 122.7}
{"angle": "C6-C5-C14", "value_degrees": 122.0}
{"angle": "C5-C6-C7", "value_degrees": 119.4}
{"angle": "C6-C7-C8", "value_degrees": 119.7}
{"angle": "C7-C8-C9", "value_degrees": 117.8}
{"angle": "C7-C8-C13", "value_degrees": 121.5}
{"angle": "C9-C8-C13", "value_degrees": 120.8}

### NC[C@H]1CCCCCCS1

{"bond": "N1-C2", "length_angstrom": 1.457}
{"bond": "C2-C3", "length_angstrom": 1.523}
{"bond": "C3-C4", "length_angstrom": 1.530}
{"bond": "C4-C5", "length_angstrom": 1.524}
{"bond": "C5-C6", "length_angstrom": 1.526}
{"bond": "C6-C7", "length_angstrom": 1.531}
{"bond": "C7-C8", "length_angstrom": 1.537}
{"bond": "C8-C9", "length_angstrom": 1.527}
{"bond": "C9-S10", "length_angstrom": 1.810}
{"bond": "S10-C3", "length_angstrom": 1.823}

{"angle": "N1-C2-C3", "value_degrees": 110.7}
{"angle": "C2-C3-C4", "value_degrees": 110.3}
{"angle": "C2-C3-S10", "value_degrees": 108.4}
{"angle": "C4-C3-S10", "value_degrees": 113.1}
{"angle": "C3-C4-C5", "value_degrees": 117.1}
{"angle": "C4-C5-C6", "value_degrees": 116.7}
{"angle": "C5-C6-C7", "value_degrees": 117.5}
{"angle": "C6-C7-C8", "value_degrees": 115.5}
{"angle": "C7-C8-C9", "value_degrees": 115.2}
{"angle": "C8-C9-S10", "value_degrees": 118.0}
{"angle": "C9-S10-C3", "value_degrees": 102.2}

### FC(F)(F)c1ccc([C@H]2CCN=N2)cc1

{"bond": "F1-C2", "length_angstrom": 1.337}
{"bond": "C2-F3", "length_angstrom": 1.342}
{"bond": "C2-F4", "length_angstrom": 1.338}
{"bond": "C2-C5", "length_angstrom": 1.499}
{"bond": "C5:C6", "length_angstrom": 1.390}
{"bond": "C6:C7", "length_angstrom": 1.389}
{"bond": "C7:C8", "length_angstrom": 1.393}
{"bond": "C8-C9", "length_angstrom": 1.501}
{"bond": "C9-C10", "length_angstrom": 1.529}
{"bond": "C10-C11", "length_angstrom": 1.522}
{"bond": "C11-N12", "length_angstrom": 1.487}
{"bond": "N12=N13", "length_angstrom": 1.238}
{"bond": "C8:C14", "length_angstrom": 1.394}
{"bond": "C14:C15", "length_angstrom": 1.388}
{"bond": "C15:C5", "length_angstrom": 1.390}
{"bond": "N13-C9", "length_angstrom": 1.496}

{"angle": "F1-C2-F3", "value_degrees": 106.8}
{"angle": "F1-C2-F4", "value_degrees": 107.4}
{"angle": "F1-C2-C5", "value_degrees": 112.0}
{"angle": "F3-C2-F4", "value_degrees": 106.7}
{"angle": "F3-C2-C5", "value_degrees": 111.7}
{"angle": "F4-C2-C5", "value_degrees": 112.0}
{"angle": "C2-C5-C6", "value_degrees": 119.9}
{"angle": "C2-C5-C15", "value_degrees": 119.8}
{"angle": "C6-C5-C15", "value_degrees": 120.3}
{"angle": "C5-C6-C7", "value_degrees": 119.8}
{"angle": "C6-C7-C8", "value_degrees": 120.5}
{"angle": "C7-C8-C9", "value_degrees": 120.8}
{"angle": "C7-C8-C14", "value_degrees": 119.2}
{"angle": "C9-C8-C14", "value_degrees": 120.1}

### N[C@H]1CO[C@@H](C(=O)O)C1

{"bond": "N1-C2", "length_angstrom": 1.467}
{"bond": "C2-C3", "length_angstrom": 1.517}
{"bond": "C3-O4", "length_angstrom": 1.418}
{"bond": "O4-C5", "length_angstrom": 1.427}
{"bond": "C5-C6", "length_angstrom": 1.526}
{"bond": "C6=O7", "length_angstrom": 1.202}
{"bond": "C6-O8", "length_angstrom": 1.333}
{"bond": "C5-C9", "length_angstrom": 1.545}
{"bond": "C9-C2", "length_angstrom": 1.527}

{"angle": "N1-C2-C3", "value_degrees": 108.6}
{"angle": "N1-C2-C9", "value_degrees": 109.4}
{"angle": "C3-C2-C9", "value_degrees": 100.4}
{"angle": "C2-C3-O4", "value_degrees": 104.6}
{"angle": "C3-O4-C5", "value_degrees": 108.9}
{"angle": "O4-C5-C6", "value_degrees": 109.7}
{"angle": "O4-C5-C9", "value_degrees": 106.2}
{"angle": "C6-C5-C9", "value_degrees": 112.6}
{"angle": "C5-C6-O7", "value_degrees": 121.8}
{"angle": "C5-C6-O8", "value_degrees": 115.9}
{"angle": "O7-C6-O8", "value_degrees": 122.3}
{"angle": "C5-C9-C2", "value_degrees": 103.2}

### C=C(C)[C@H](CN)CNC(C)=O

{"bond": "C1=C2", "length_angstrom": 1.335}
{"bond": "C2-C3", "length_angstrom": 1.501}
{"bond": "C2-C4", "length_angstrom": 1.510}
{"bond": "C4-C5", "length_angstrom": 1.523}
{"bond": "C5-N6", "length_angstrom": 1.469}
{"bond": "C4-C7", "length_angstrom": 1.540}
{"bond": "C7-N8", "length_angstrom": 1.445}
{"bond": "N8-C9", "length_angstrom": 1.358}
{"bond": "C9-C10", "length_angstrom": 1.509}
{"bond": "C9=O11", "length_angstrom": 1.222}

{"angle": "C1-C2-C3", "value_degrees": 121.9}
{"angle": "C1-C2-C4", "value_degrees": 123.4}
{"angle": "C3-C2-C4", "value_degrees": 114.7}
{"angle": "C2-C4-C5", "value_degrees": 113.6}
{"angle": "C2-C4-C7", "value_degrees": 109.2}
{"angle": "C5-C4-C7", "value_degrees": 111.4}
{"angle": "C4-C5-N6", "value_degrees": 110.8}
{"angle": "C4-C7-N8", "value_degrees": 113.7}
{"angle": "C7-N8-C9", "value_degrees": 120.2}
{"angle": "N8-C9-C10", "value_degrees": 115.5}
{"angle": "N8-C9-O11", "value_degrees": 122.8}
{"angle": "C10-C9-O11", "value_degrees": 121.7}